**Vibrations of CC(=O)N[C@H]1C[C@H]2NCC[C@@H]2[C@H]1CSc1ccns1, C13H19N3OS2, computed (gas phase, harmonic)**

Frequencies (harmonic, cm-1): 21, 28, 46, 50, 60, 76, 86, 99, 111, 131, 196, 209, 228, 236, 282, 287, 305, 341, 420, 440, 447, 480, 502, 513, 528, 576, 599, 613, 622, 657, 667, 685, 765, 775, 811, 834, 844, 848, 859, 885, 922, 929, 930, 947, 966, 999, 1017, 1023, 1031, 1053, 1062, 1075, 1096, 1122, 1144, 1153, 1162, 1168, 1175, 1190, 1226, 1244, 1262, 1269, 1276, 1282, 1293, 1297, 1309, 1315, 1334, 1341, 1368, 1380, 1397, 1412, 1419, 1428, 1435, 1437, 1474, 1479, 1494, 1500, 1503, 1526, 1532, 1542, 1729, 2919, 2987, 3033, 3037, 3050, 3056, 3057, 3064, 3080, 3081, 3110, 3125, 3131, 3138, 3152, 3196, 3211, 3551, 3648
Zero-point energy: 828 kJ/mol
Entropy at 298.15 K (vibrations below 60 cm^-1 counted as 60): 594.8 J/(mol K)
Rotational constants (GHz): 0.363, 0.239, 0.165